Proton affinities of CCNCC(C)C, computed (isolated molecules, 298.15 K, ±1.8 kJ/mol)

| ion formed | atom | proton affinity (kJ/mol) |
| --- | --- | --- |
| CC[NH2+]CC(C)C | N | 960.6 |